Computed reaction energies (isolated molecules, 298.15 K, ±0.4 to 1 kcal/mol):

reaction: reaction enthalpy (kcal/mol); Gibbs energy of reaction (kcal/mol)
- COC(O)CC1CNC(OC(F)(F)F)N1 ⇌ O=CCC1CNC(OC(F)(F)F)N1 + methanol (CO): 10.5; -3.1
- OC=CF + hydrogen chloride (Cl) ⇌ OCC(F)Cl: -14.4; -3.9
- C=C(CCl)C1CCCC1 + hydrogen chloride (Cl) ⇌ isopropenylcyclopentane (C=C(C)C1CCCC1) + chlorine (ClCl): 28.0; 27.4
- methanol (CO) + Cc1cc(N)cc(S(C)(=O)=O)n1 ⇌ CS(=O)(=O)c1cc(N)cc(CO)n1 + methane (C): -5.7; -3.1
- COC(=O)c1ccc(C(O)OC)nn1 ⇌ COC(=O)c1ccc(C=O)nn1 + methanol (CO): 12.0; -0.9
- propane (CCC) + CCC(=O)Nc1cccc(S)c1 ⇌ CC(C)CC(=O)Nc1cccc(S)c1 + methane (C): -4.8; -2.2
- CC(=O)OCOC(=O)c1ccc([N+](=O)[O-])c(C(=O)O)c1 + water (O) ⇌ CC(=O)OCOC(=O)c1cccc(C(=O)O)c1 + nitric acid (O[N+](=O)[O-]): 21.2; 19.6